Conformers (computed, gas phase, atoms numbered as in the SMILES, hydrogens last, ±0.4 kJ/mol):

c1ccc(N[C@H]2CCCCCCO2)cc1:

| conformer | shape | ΔE (kJ/mol) |
| --- | --- | --- |
| 1 | C3-C4-N5-C6 -158°; C4-N5-C6-C7 155° | 0.0 |
| 2 | C3-C4-N5-C6 164°; C4-N5-C6-C7 177° | 4.9 |
| 3 | C3-C4-N5-C6 -160°; C4-N5-C6-C7 158° | 6.6 |
| 4 | C3-C4-N5-C6 -35°; C4-N5-C6-C7 -180° | 7.6 |
| 5 | C3-C4-N5-C6 -3°; C4-N5-C6-C7 -69° | 10.1 |

c1ccc(N[C@H]2CCCCO2)c(NC[C@H]2CC[C@@H]3CCCC[C@H]32)c1:

| conformer | shape | ΔE (kJ/mol) |
| --- | --- | --- |
| 1 | C3-C4-N5-C6 -76°; C4-N5-C6-C7 -54°; C4-C12-N13-C14 157°; C12-N13-C14-C15 -64°; N13-C14-C15-C16 167°; N5 on C6 equatorial; C17 on C18 equatorial; C15 on C23 equatorial | 0.0 |
| 2 | C3-C4-N5-C6 -4°; C4-N5-C6-C7 82°; C4-C12-N13-C14 167°; C12-N13-C14-C15 -68°; N13-C14-C15-C16 166°; N5 on C6 equatorial; C17 on C18 equatorial; C15 on C23 equatorial | 4.6 |
| 3 | C3-C4-N5-C6 -36°; C4-N5-C6-C7 -48°; C4-C12-N13-C14 -84°; C12-N13-C14-C15 -178°; N13-C14-C15-C16 67°; N5 on C6 equatorial; C17 on C18 equatorial; C15 on C23 equatorial | 15.7 |
| 4 | C3-C4-N5-C6 17°; C4-N5-C6-C7 160°; C4-C12-N13-C14 178°; C12-N13-C14-C15 -78°; N13-C14-C15-C16 168° | 17.5 |

c1ccc(N[C@H]2CCCNC2)cc1:

| conformer | shape | ΔE (kJ/mol) |
| --- | --- | --- |
| 1 | C3-C4-N5-C6 -24°; C4-N5-C6-C7 173°; N5 on C6 equatorial | 0.0 |
| 2 | C3-C4-N5-C6 16°; C4-N5-C6-C7 151°; N5 on C6 equatorial | 5.2 |
| 3 | C3-C4-N5-C6 -86°; C4-N5-C6-C7 67°; N5 on C6 equatorial | 16.6 |
| 4 | C3-C4-N5-C6 75°; C4-N5-C6-C7 -73°; N5 on C6 equatorial | 18.6 |
| 5 | C3-C4-N5-C6 151°; C4-N5-C6-C7 -43°; N5 on C6 equatorial | 19.9 |

c1ccc(N[C@H]2OCC[C@H]3CCCO[C@H]32)cc1:

| conformer | shape | ΔE (kJ/mol) |
| --- | --- | --- |
| 1 | C3-C4-N5-C6 -168°; C4-N5-C6-O7 63°; N5 on C6 equatorial; C11 on C10 equatorial; O14 on C15 axial; C9 on C10 axial; C6 on C15 equatorial | 0.0 |
| 2 | C3-C4-N5-C6 -36°; C4-N5-C6-O7 171°; N5 on C6 equatorial; C11 on C10 equatorial; O14 on C15 axial; C9 on C10 axial; C6 on C15 equatorial | 13.6 |
| 3 | C3-C4-N5-C6 -173°; C4-N5-C6-O7 59° | 16.0 |
| 4 | C3-C4-N5-C6 -24°; C4-N5-C6-O7 79°; hydrogen bond N5-H···O14 1.97 Å | 18.8 |

c1ccc(N[C@H]2OCC[C@H]3CCCO[C@@H]32)cc1:

| conformer | shape | ΔE (kJ/mol) |
| --- | --- | --- |
| 1 | C3-C4-N5-C6 152°; C4-N5-C6-O7 84°; N5 on C6 equatorial; C11 on C10 equatorial; O14 on C15 equatorial; C9 on C10 equatorial; C6 on C15 equatorial | 0.0 |
| 2 | C3-C4-N5-C6 -136°; C4-N5-C6-O7 -79°; N5 on C6 equatorial; C11 on C10 equatorial; O14 on C15 equatorial; C9 on C10 equatorial; C6 on C15 equatorial | 9.4 |
| 3 | C3-C4-N5-C6 -28°; C4-N5-C6-O7 79° | 17.6 |

c1ccc(N[C@H]2OCC[C@@H]3CCCO[C@H]32)cc1:

| conformer | shape | ΔE (kJ/mol) |
| --- | --- | --- |
| 1 | C3-C4-N5-C6 -26°; C4-N5-C6-O7 78°; N5 on C6 axial; C11 on C10 equatorial; O14 on C15 equatorial; C9 on C10 equatorial; C6 on C15 equatorial | 0.0 |
| 2 | C3-C4-N5-C6 34°; C4-N5-C6-O7 129°; N5 on C6 axial; C11 on C10 equatorial; O14 on C15 equatorial; C9 on C10 equatorial; C6 on C15 equatorial | 24.5 |
| 3 | C3-C4-N5-C6 -29°; C4-N5-C6-O7 78°; hydrogen bond N5-H···O14 2.20 Å | 25.8 |
| 4 | C3-C4-N5-C6 -25°; C4-N5-C6-O7 83°; hydrogen bond N5-H···O14 2.01 Å | 31.9 |